Electron affinities of radicals (computed, gas phase, 298.15 K, machine-learned potential, ±2 kJ/mol)

radical: anion, electron affinity (kJ/mol)
- C=C(C)CP[CH]C(C)=O: C=C(C)CP[CH-]C(C)=O, 219
- [CH2]C(=O)CPCC(=C)C: C=C(C)CPCC([CH2-])=O, 202
- O=C[CH]CC(F)F: O=C[CH-]CC(F)F, 215
- [NH]Cc1nsc(F)n1: [NH-]Cc1nsc(F)n1, 126
- O=C(O)[C](NC1CCC1)C1CO1: O=C(O)[C-](NC1CCC1)C1CO1, 151
- [CH2]C(=O)NC1CCCC1NC(C)=O: [CH2-]C(=O)NC1CCCC1NC(C)=O, 208
- CC(=O)[N]C1CCCC1NC(C)=O: CC(=O)[N-]C1CCCC1NC(C)=O, 315